## Conformers of COC([SiH3])(CCC(=O)O)OC, computed (gas phase, atoms numbered as in the SMILES, hydrogens last, ±0.1 kcal/mol)

conformer,shape,relative energy (kcal/mol)
1,C1-O2-C3-Si4 174°; O2-C3-C5-C6 174°; C3-C5-C6-C7 177°; C5-C6-C7-O8 1°; C6-C7-O9-H22 -180°,0.00
2,C1-O2-C3-Si4 179°; O2-C3-C5-C6 -51°; C3-C5-C6-C7 173°; C5-C6-C7-O8 -1°; C6-C7-O9-H22 -180°,0.68
3,C1-O2-C3-Si4 -51°; O2-C3-C5-C6 61°; C3-C5-C6-C7 87°; C5-C6-C7-O8 11°; C6-C7-O9-H22 -178°,0.77
4,C1-O2-C3-Si4 -176°; O2-C3-C5-C6 177°; C3-C5-C6-C7 -81°; C5-C6-C7-O8 -43°; C6-C7-O9-H22 177°,0.87
5,C1-O2-C3-Si4 -175°; O2-C3-C5-C6 -175°; C3-C5-C6-C7 -179°; C5-C6-C7-O8 90°; C6-C7-O9-H22 177°,1.23